Enthalpies of isomers (calculated, gas phase, 298.15 K)

C4H6BrNO2 (±0.008 eV)

isomer,relative enthalpy (eV)
O=NOC/C=C\CBr,0.070
O=NOC/C=C/CBr,0.000

C13H13Cl2FN2O3 (±0.013 eV)

isomer,relative enthalpy (eV)
O=C(O)[C@H]1C[C@@]2(F)c3ncncc3C[C@H](O)[C@H]2[C@@H](Cl)[C@@H]1Cl,0.173
O=C(O)[C@H]1C[C@]2(F)c3ncncc3C[C@@H](O)[C@H]2[C@H](Cl)[C@H]1Cl,0.125
O=C(O)[C@H]1C[C@]2(F)c3ncncc3C[C@H](O)[C@@H]2[C@@H](Cl)[C@@H]1Cl,0.064
O=C(O)[C@H]1C[C@]2(F)c3ncncc3C[C@H](O)[C@H]2[C@H](Cl)[C@@H]1Cl,0.000

C12H16N2O2 (±0.03 eV)

isomer,relative enthalpy (eV)
CC(=O)NCC(=O)c1cccc(N(C)C)c1,1.071
CCc1cccc(C(=O)NCNC(C)=O)c1,0.000